Bond strengths (calculated, gas phase, 298.15 K, ±2 kJ/mol)

**COc1c[nH]c2cc(Br)ccc12**

| bond | radicals formed | bond dissociation enthalpy (kJ/mol) |
| --- | --- | --- |
| C-H | COc1c[nH]c2[c]c(Br)ccc12 + [H] | 481 |
| C-H | COc1[c][nH]c2cc(Br)ccc12 + [H] | 480 |
| C-H | COc1c[nH]c2cc(Br)[c]cc12 + [H] | 479 |
| C-H | COc1c[nH]c2cc(Br)c[c]c12 + [H] | 477 |
| C-O | C[O] + Brc1ccc2[c]c[nH]c2c1 | 439 |
| C-H | [CH2]Oc1c[nH]c2cc(Br)ccc12 + [H] | 409 |
| N-H | COC1=C[N]c2cc(Br)ccc21 + [H] | 353 |
| C-Br | COc1c[nH]c2c[c]ccc12 + [Br] | 345 |
| C-O | [CH3] + [O]c1c[nH]c2cc(Br)ccc12 | 229 |

**COc1c[nH]c2cc(C(N)=O)ccc12**

| bond | radicals formed | bond dissociation enthalpy (kJ/mol) |
| --- | --- | --- |
| C-H | COc1[c][nH]c2cc(C(N)=O)ccc12 + [H] | 482 |
| C-H | COc1c[nH]c2cc(C(N)=O)c[c]c12 + [H] | 477 |
| C-H | COc1c[nH]c2[c]c(C(N)=O)ccc12 + [H] | 472 |
| C-H | COc1c[nH]c2cc(C(N)=O)[c]cc12 + [H] | 465 |
| N-H | COc1c[nH]c2cc(C([NH])=O)ccc12 + [H] | 461 |
| C-O | C[O] + NC(=O)c1ccc2[c]c[nH]c2c1 | 438 |
| C-C | COc1c[nH]c2c[c]ccc12 + N[C]=O | 426 |
| C-H | [CH2]Oc1c[nH]c2cc(C(N)=O)ccc12 + [H] | 409 |
| C-N | COc1c[nH]c2cc([C]=O)ccc12 + [NH2] | 408 |
| N-H | COC1=C[N]c2cc(C(N)=O)ccc21 + [H] | 355 |
| C-O | [CH3] + NC(=O)c1ccc2c([O])c[nH]c2c1 | 229 |

**COc1c[nH]c2cc(Cc3ccccc3)ccc12**

| bond | radicals formed | bond dissociation enthalpy (kJ/mol) |
| --- | --- | --- |
| C-H | COc1[c][nH]c2cc(Cc3ccccc3)ccc12 + [H] | 477 |
| C-H | COc1c[nH]c2cc(Cc3ccccc3)c[c]c12 + [H] | 476 |
| C-H | COc1c[nH]c2[c]c(Cc3ccccc3)ccc12 + [H] | 475 |
| C-H | COc1c[nH]c2cc(Cc3ccccc3)[c]cc12 + [H] | 473 |
| C-H | COc1c[nH]c2cc(Cc3cc[c]cc3)ccc12 + [H] | 472 |
| C-H | COc1c[nH]c2cc(Cc3[c]cccc3)ccc12 + [H] | 471 |
| C-H | COc1c[nH]c2cc(Cc3c[c]ccc3)ccc12 + [H] | 470 |
| C-O | C[O] + [c]1c[nH]c2cc(Cc3ccccc3)ccc12 | 438 |
| C-H | [CH2]Oc1c[nH]c2cc(Cc3ccccc3)ccc12 + [H] | 408 |
| C-C | COc1c[nH]c2c[c]ccc12 + [CH2]c1ccccc1 | 380 |
| C-C | [CH2]c1ccc2c(OC)c[nH]c2c1 + [c]1ccccc1 | 375 |
| N-H | COC1=C[N]c2cc(Cc3ccccc3)ccc21 + [H] | 351 |
| C-H | COc1c[nH]c2cc([CH]c3ccccc3)ccc12 + [H] | 345 |
| C-O | [CH3] + [O]c1c[nH]c2cc(Cc3ccccc3)ccc12 | 224 |

**COc1c[nH]c2cc(N(C)C)ccc12**

| bond | radicals formed | bond dissociation enthalpy (kJ/mol) |
| --- | --- | --- |
| C-H | COc1c[nH]c2cc(N(C)C)c[c]c12 + [H] | 471 |
| C-H | COc1c[nH]c2[c]c(N(C)C)ccc12 + [H] | 469 |
| C-H | COc1[c][nH]c2cc(N(C)C)ccc12 + [H] | 465 |
| C-H | COc1c[nH]c2cc(N(C)C)[c]cc12 + [H] | 463 |
| C-O | C[O] + CN(C)c1ccc2[c]c[nH]c2c1 | 434 |
| C-H | [CH2]Oc1c[nH]c2cc(N(C)C)ccc12 + [H] | 404 |
| C-N | COc1c[nH]c2c[c]ccc12 + C[N]C | 388 |
| C-H | [CH2]N(C)c1ccc2c(OC)c[nH]c2c1 + [H] | 373 |
| N-H | COC1=C[N]c2cc(N(C)C)ccc21 + [H] | 337 |
| C-N | C[N]c1ccc2c(OC)c[nH]c2c1 + [CH3] | 276 |
| C-O | [CH3] + CN(C)c1ccc2c([O])c[nH]c2c1 | 216 |

**COc1c[nH]c2cc(N)ccc12**

| bond | radicals formed | bond dissociation enthalpy (kJ/mol) |
| --- | --- | --- |
| C-H | COc1c[nH]c2[c]c(N)ccc12 + [H] | 479 |
| C-H | COc1c[nH]c2cc(N)c[c]c12 + [H] | 476 |
| C-H | COc1c[nH]c2cc(N)[c]cc12 + [H] | 476 |
| C-H | COc1[c][nH]c2cc(N)ccc12 + [H] | 470 |
| C-O | C[O] + Nc1ccc2[c]c[nH]c2c1 | 438 |
| C-N | COc1c[nH]c2c[c]ccc12 + [NH2] | 432 |
| C-H | [CH2]Oc1c[nH]c2cc(N)ccc12 + [H] | 408 |
| N-H | COc1c[nH]c2cc([NH])ccc12 + [H] | 365 |
| N-H | COC1=C[N]c2cc(N)ccc21 + [H] | 342 |
| C-O | [CH3] + Nc1ccc2c([O])c[nH]c2c1 | 220 |

**COc1c[nH]c2cc(OC(C)=O)ccc12**

| bond | radicals formed | bond dissociation enthalpy (kJ/mol) |
| --- | --- | --- |
| C-H | COc1c[nH]c2cc(OC(C)=O)[c]cc12 + [H] | 482 |
| C-H | COc1[c][nH]c2cc(OC(C)=O)ccc12 + [H] | 478 |
| C-H | COc1c[nH]c2cc(OC(C)=O)c[c]c12 + [H] | 478 |
| C-H | COc1c[nH]c2[c]c(OC(C)=O)ccc12 + [H] | 477 |
| C-O | C[O] + CC(=O)Oc1ccc2[c]c[nH]c2c1 | 438 |
| C-O | COc1c[nH]c2c[c]ccc12 + CC([O])=O | 418 |
| C-H | [CH2]C(=O)Oc1ccc2c(OC)c[nH]c2c1 + [H] | 412 |
| C-H | [CH2]Oc1c[nH]c2cc(OC(C)=O)ccc12 + [H] | 409 |
| C-C | COc1c[nH]c2cc(O[C]=O)ccc12 + [CH3] | 387 |
| N-H | COC1=C[N]c2cc(OC(C)=O)ccc21 + [H] | 352 |
| C-O | COc1c[nH]c2cc([O])ccc12 + C[C]=O | 298 |
| C-O | [CH3] + CC(=O)Oc1ccc2c([O])c[nH]c2c1 | 225 |

**COc1c[nH]c2cc(S(C)(=O)=O)ccc12**

| bond | radicals formed | bond dissociation enthalpy (kJ/mol) |
| --- | --- | --- |
| C-H | COc1[c][nH]c2cc(S(C)(=O)=O)ccc12 + [H] | 486 |
| C-H | COc1c[nH]c2[c]c(S(C)(=O)=O)ccc12 + [H] | 484 |
| C-H | COc1c[nH]c2cc(S(C)(=O)=O)[c]cc12 + [H] | 480 |
| C-H | COc1c[nH]c2cc(S(C)(=O)=O)c[c]c12 + [H] | 479 |
| C-O | C[O] + CS(=O)(=O)c1ccc2[c]c[nH]c2c1 | 440 |
| C-H | [CH2]S(=O)(=O)c1ccc2c(OC)c[nH]c2c1 + [H] | 435 |
| C-H | [CH2]Oc1c[nH]c2cc(S(C)(=O)=O)ccc12 + [H] | 410 |
| N-H | COC1=C[N]c2cc(S(C)(=O)=O)ccc21 + [H] | 359 |
| C-S | COc1c[nH]c2c[c]ccc12 + C[S](=O)=O | 355 |
| C-S | COc1c[nH]c2cc([S](=O)=O)ccc12 + [CH3] | 299 |
| C-O | [CH3] + CS(=O)(=O)c1ccc2c([O])c[nH]c2c1 | 234 |

**COc1ccc2c(C#N)c[nH]c2c1**

| bond | radicals formed | bond dissociation enthalpy (kJ/mol) |
| --- | --- | --- |
| C-C | COc1ccc2[c]c[nH]c2c1 + [C]#N | 600 |
| C-H | COc1ccc2c(C#N)[c][nH]c2c1 + [H] | 505 |
| C-H | COc1c[c]c2c(C#N)c[nH]c2c1 + [H] | 479 |
| C-H | COc1[c]c2[nH]cc(C#N)c2cc1 + [H] | 478 |
| C-H | COc1[c]cc2c(C#N)c[nH]c2c1 + [H] | 475 |
| C-O | C[O] + N#Cc1c[nH]c2c[c]ccc12 | 426 |
| C-H | [CH2]Oc1ccc2c(C#N)c[nH]c2c1 + [H] | 408 |
| N-H | COc1ccc2c(c1)[N]C=C2C#N + [H] | 377 |
| C-O | [CH3] + N#Cc1c[nH]c2cc([O])ccc12 | 262 |